Calculated reaction enthalpies from bond strengths (gas phase, 298.15 K, bond dissociation enthalpies in kcal/mol, from a machine-learned potential, ±0.7 kcal/mol)

N#Cc1ccc(-c2ccc(C(F)F)s2)cc1 + ClCl -> Cl + N#Cc1ccc(-c2ccc(C(F)F)s2)cc1Cl; broken H-C in N#Cc1ccc(-c2ccc(C(F)F)s2)cc1 114.6, Cl-Cl in ClCl 57.8; formed H-Cl in Cl 103.0, C-Cl in N#Cc1ccc(-c2ccc(C(F)F)s2)cc1Cl 96.5; ΔH 172.4 - 199.5 = -27.1 kcal/mol